**Enthalpies of isomers of C18H27FN4O, calculated (isolated molecules, 298.15 K, ±1.4 kJ/mol)**

isomer: ΔH relative to the lowest isomer listed (kJ/mol)
CC(=O)[C@@H](/C(=N/[C@@H]1CC[C@@H](F)CCN1)C1CCCC1)c1cc[nH]n1: 0
CC(=O)[C@@H](/C(=N/[C@H]1CC[C@@H](F)CCN1)C1CCCC1)c1cc[nH]n1: 0
CC(=O)[C@@H](/C(=N\[C@@H]1CC[C@@H](F)CCN1)C1CCCC1)c1cc[nH]n1: 13
CC(=O)[C@@H](/C(=N/[C@@H]1CC[C@H](F)CCN1)C1CCCC1)c1cc[nH]n1: 16